Proton affinities of CC(=O)c1cnc(CCO)c(SC2CCCCC2O)n1 (computed, gas phase, 298.15 K, ±0.7 kcal/mol)

ion formed: atom; proton affinity (kcal/mol)
- CC(=O)c1cnc(CCO)c(SC2CCCCC2O)[nH+]1: N; 228.3
- CC(=O)c1c[nH+]c(CCO)c(SC2CCCCC2O)n1: N; 225.4
- CC(=[OH+])c1cnc(CCO)c(SC2CCCCC2O)n1: O; 214.4
- CC(=O)c1cnc(CCO)c([SH+]C2CCCCC2O)n1: S; 200.7